Computed bond strengths (isolated molecules, 298.15 K, some bonds left out, ±1.8 kJ/mol)

**CC1CCCC(Br)C1**

bond: radicals formed; bond dissociation enthalpy (kJ/mol)
- C-H: [CH2]C1CCCC(Br)C1 + [H]; 427
- C-H: CC1[CH]CCC(Br)C1 + [H]; 417
- C-H: CC1C[CH]CC(Br)C1 + [H]; 414
- C-H: CC1[CH]C(Br)CCC1 + [H]; 410
- C-H: CC1CCC[C](Br)C1 + [H]; 408
- C-H: C[C]1CCCC(Br)C1 + [H]; 407
- C-C: [CH3] + BrC1C[CH]CCC1; 374
- C-Br: CC1C[CH]CCC1 + [Br]; 303

**CCC=CC[SiH3]**

- C-H: CC[C]=CC[SiH3] + [H]; 454
- C-H: CCC=[C]C[SiH3] + [H]; 449
- C-H: [CH2]CC=CC[SiH3] + [H]; 425
- C-C: [CH2]C + [CH]=CC[SiH3]; 420
- C-C: [CH]=CCC + [CH2][SiH3]; 416
- Si-H: CCC=CC[SiH2] + [H]; 385
- C-H: CCC=C[CH][SiH3] + [H]; 358
- C-H: C[CH]C=CC[SiH3] + [H]; 352
- C-C: [CH3] + [CH2]C=CC[SiH3]; 310
- C-Si: [CH2]C=CCC + [SiH3]; 302

**NN=CCCO**

- O-H: NN=CCC[O] + [H]; 449
- C-H: NN=[C]CCO + [H]; 421
- C-O: [CH2]CC=NN + [OH]; 405
- C-C: [CH]=NN + [CH2]CO; 400
- C-H: NN=CC[CH]O + [H]; 398
- N-H: [NH]N=CCCO + [H]; 376
- C-H: NN=C[CH]CO + [H]; 354
- C-C: [CH2]C=NN + [CH2]O; 302
- N-N: [NH2] + [N]=CCCO; 261